# Calculated bond lengths and angles of C=C(CC#N)CO/C=C\c1ccncc1 (isolated molecules, atoms numbered as in the SMILES, hydrogens last)

bond     length (Å)
C1=C2    1.331
C2-C3    1.509
C3-C4    1.459
C4#N5    1.156
C2-C6    1.501
C6-O7    1.428
O7-C8    1.358
C8=C9    1.339
C9-C10   1.460
C10:C11  1.399
C11:C12  1.389
C12:N13  1.336
N13:C14  1.336
C14:C15  1.387
C15:C10  1.398

angle        value (degrees)
C1-C2-C3     124.1
C1-C2-C6     121.7
C3-C2-C6     114.2
C2-C3-C4     113.2
C3-C4-N5     178.6
C2-C6-O7     111.6
C6-O7-C8     113.9
O7-C8-C9     123.5
C8-C9-C10    128.5
C9-C10-C11   124.7
C9-C10-C15   118.8
C11-C10-C15  116.5
C10-C11-C12  119.1
C11-C12-N13  124.5